Bond dissociation enthalpy by substituent (calculated, isolated molecules, 298.15 K, ±2 kJ/mol)

substituent: molecule | product | bond dissociation enthalpy (kJ/mol)
- trimethylsilyl: COC(=O)CC(CO)[Si](C)(C)C | COC(=O)CC(C[O])[Si](C)(C)C + [H] | 439.8
- H: COC(=O)CCCO | COC(=O)CCC[O] + [H] | 440.0
- 2-thienyl: COC(=O)CC(CO)c1cccs1 | COC(=O)CC(C[O])c1cccs1 + [H] | 440.4
- carboxymethyl: COC(=O)CC(CO)CC(=O)O | COC(=O)CC(C[O])CC(=O)O + [H] | 442.5
- fluoro: COC(=O)CC(F)CO | COC(=O)CC(F)C[O] + [H] | 446.1

- methoxy: COc1cccc(CCO)c1 | COc1cccc([CH]CO)c1 + [H] | 374.4
- hydroxy: OCCc1cccc(O)c1 | OC[CH]c1cccc(O)c1 + [H] | 374.9
- bromo: OCCc1cccc(Br)c1 | OC[CH]c1cccc(Br)c1 + [H] | 376.8
- benzyl: OCCc1cccc(Cc2ccccc2)c1 | OC[CH]c1cccc(Cc2ccccc2)c1 + [H] | 378.6
- amino: Nc1cccc(CCO)c1 | Nc1cccc([CH]CO)c1 + [H] | 378.8

- dimethylphosphino: COC(=O)CP(C)C | C[O] + CP(C)C[C]=O | 419.1
- methyl: CCC(=O)OC | CC[C]=O + C[O] | 419.2
- 4-fluorophenyl: COC(=O)Cc1ccc(F)cc1 | C[O] + O=[C]Cc1ccc(F)cc1 | 419.3
- 2-hydroxyethyl: COC(=O)CCCO | C[O] + O=[C]CCCO | 422.5
- hydroxy: COC(=O)CO | C[O] + O=[C]CO | 426.0